## Tautomeric equilibria, calculated (isolated molecules, 298.15 K, from a machine-learned potential, ±0.5 kcal/mol)

tautomer A: tautomer B | ΔH (A to B) (kcal/mol) | ΔG (A to B) (kcal/mol)
COCC=CC(=O)CCl: COCC=CC(O)=CCl | 5.4 | 6.2
COCC=CC(=O)CF: COCC=CC(O)=CF | 7.2 | 7.9
COCC=CC(=O)CO: COCC=CC(O)=CO | 8.2 | 8.4
COCC=CC(=O)CO: COCC=CC(O)C=O | 6.4 | 6.6
COCC=CC(=O)CS: COCC=CC(O)C=S | 15.2 | 16.0
COCC=CC(=O)CS: COCC=CC(O)=CS | 6.4 | 6.9
COCC=CC(=O)C[N+](=O)[O-]: COCC=CC(O)=C=[N+]([O-])O | 45.7 | 46.2
COCC=CC(=O)C[N+](=O)[O-]: COCC=CC(=O)C=[N+]([O-])O | 1.4 | 2.7
COCC=CC(=O)C[N+](=O)[O-]: COCC=CC(O)=C[N+](=O)[O-] | -2.9 | -1.6
COCC=CC(=O)Cc1ccccc1: COCC=CC(O)=Cc1ccccc1 | 5.4 | 5.7
CS(=O)(=O)CC(=O)C=CCC#N: CS(=O)(=O)C=C(O)CC=CC#N | 2.9 | 3.5
CS(=O)(=O)CC(=O)C=CCC#N: CS(=O)(=O)C=C(O)C=CCC#N | 1.5 | 1.9
CS(=O)(=O)CC(=O)C=CCC#N: CS(=O)(=O)CC(=O)CC=CC#N | 0.0 | -0.3
CS(=O)(=O)CC(=O)C=CCC#N: CS(=O)(=O)CC(O)=CC=CC#N | -0.3 | 0.1
CS(=O)(=O)CC(=O)C=CCC(F)(F)F: CS(=O)(=O)C=C(O)CC=CC(F)(F)F | 7.2 | 7.8
CS(=O)(=O)CC(=O)C=CCC(F)(F)F: CS(=O)(=O)CC(=O)CC=CC(F)(F)F | 3.3 | 3.2
CS(=O)(=O)CC(=O)C=CCC(F)(F)F: CS(=O)(=O)C=C(O)C=CCC(F)(F)F | 2.1 | 2.6
CS(=O)(=O)CC(=O)C=CCC(F)(F)F: CS(=O)(=O)CC(O)=CC=CC(F)(F)F | 5.0 | 5.4
CS(=O)(=O)CC(=O)C=CCC1CC1: CS(=O)(=O)CC(O)=CC=CC1CC1 | 5.4 | 5.6
CS(=O)(=O)CC(=O)C=CCC1CC1: CS(=O)(=O)C=C(O)CC=CC1CC1 | 5.2 | 5.5
CS(=O)(=O)CC(=O)C=CCC1CC1: CS(=O)(=O)C=C(O)C=CCC1CC1 | 2.9 | 3.1
CS(=O)(=O)CC(=O)C=CCC1CC1: CS(=O)(=O)CC(=O)CC=CC1CC1 | 1.5 | 1.3
CS(=O)(=O)CC(=O)C=CCC=O: CS(=O)(=O)C=C(O)C=CC=CO | 7.3 | 8.2
CS(=O)(=O)CC(=O)C=CCC=O: CS(=O)(=O)C=C(O)CC=CC=O | 2.3 | 3.1
CS(=O)(=O)CC(=O)C=CCC=O: CS(=O)(=O)CC(=O)C=CC=CO | 1.9 | 2.1
CS(=O)(=O)CC(=O)C=CCC=O: CS(=O)(=O)CC(O)=CC=CC=O | -0.7 | 0.1
CS(=O)(=O)CC(=O)C=CCCN: CS(=O)(=O)C=C(O)C=CCCN | 3.8 | 3.8
CS(=O)(=O)CC(=O)C=CCCN: CS(=O)(=O)C=C(O)CC=CCN | 7.6 | 7.5
CS(=O)(=O)CC(=O)C=CCCN: CS(=O)(=O)CC(O)=CC=CCN | 9.1 | 8.4
CS(=O)(=O)CC(=O)C=CCCN: CS(=O)(=O)CC(=O)CC=CCN | 3.5 | 2.8
CS(=O)(=O)CC(=O)C=CCF: CS(=O)(=O)C=C(O)C=CCF | 1.9 | 2.3